**Vibrations (calculated, isolated molecules, harmonic)**

C=C(/C=C\c1ccco1)[S@](C)=O, C9H10O2S

Vibrational wavenumbers, cm⁻¹: 18, 45, 62, 133, 148, 198, 216, 234, 253, 295, 332, 423, 463, 524, 575, 606, 645, 674, 699, 724, 755, 788, 821, 835, 890, 900, 922, 952, 961, 971, 982, 990, 1039, 1115, 1116, 1167, 1175, 1217, 1230, 1285, 1328, 1405, 1415, 1454, 1460, 1469, 1526, 1612, 1662, 1688, 3045, 3138, 3153, 3153, 3160, 3180, 3241, 3264, 3286, 3294
Zero-point energy: 106.2 kcal/mol
Entropy at 298.15 K (vibrations below 60 cm^-1 counted as 60): 455.6 J/(mol K)
Rotational constants (GHz): 1.895, 0.420, 0.407

C=C(/C=C\c1ccco1)c1ccc(Cl)cc1, C14H11ClO

Vibrational wavenumbers, cm⁻¹: 25, 40, 57, 79, 110, 144, 186, 206, 266, 297, 312, 386, 418, 420, 440, 523, 573, 596, 605, 636, 644, 682, 711, 742, 750, 764, 780, 806, 834, 841, 855, 880, 901, 915, 938, 963, 967, 980, 984, 1033, 1034, 1107, 1115, 1121, 1133, 1182, 1197, 1218, 1244, 1294, 1311, 1324, 1356, 1414, 1426, 1428, 1450, 1524, 1531, 1590, 1610, 1642, 1649, 1683, 3149, 3156, 3176, 3189, 3191, 3210, 3212, 3243, 3256, 3268, 3290
Zero-point energy: 130.4 kcal/mol
Entropy at 298.15 K (vibrations below 60 cm^-1 counted as 60): 491.4 J/(mol K)
Rotational constants (GHz): 0.681, 0.393, 0.285

C=C(/C=C/c1ccco1)c1ccco1, C12H10O2

Vibrational wavenumbers, cm⁻¹: 41, 53, 68, 105, 147, 171, 204, 247, 325, 350, 434, 526, 568, 604, 608, 625, 657, 697, 741, 747, 754, 784, 811, 834, 873, 880, 885, 899, 900, 905, 933, 948, 990, 999, 1032, 1036, 1105, 1110, 1142, 1188, 1205, 1228, 1255, 1292, 1300, 1329, 1365, 1426, 1427, 1431, 1528, 1535, 1594, 1609, 1659, 1689, 3160, 3172, 3199, 3258, 3260, 3262, 3269, 3274, 3292, 3292
Zero-point energy: 117.6 kcal/mol
Entropy at 298.15 K (vibrations below 60 cm^-1 counted as 60): 455.0 J/(mol K)
Rotational constants (GHz): 1.836, 0.315, 0.274